Bond strengths (computed, isolated molecules, 298.15 K, some bonds left out, ±0.5 kcal/mol)

**CC(=O)OOCS**

bond,radicals formed,bond dissociation enthalpy (kcal/mol)
O-O,CC([O])=O + [O]CS,35.5
C-O,CC(=O)O[O] + [CH2]S,69.7
C-O,C[C]=O + [O]OCS,78.8
S-H,CC(=O)OOC[S] + [H],88.2
C-H,[CH2]C(=O)OOCS + [H],99.1

**ON1CCN=N1**

bond,radicals formed,bond dissociation enthalpy (kcal/mol)
N-O,[OH] + C1CN=N[N]1,56.7
O-H,[O]N1CCN=N1 + [H],74.8
C-H,ON1C[CH]N=N1 + [H],85.2
C-H,ON1[CH]CN=N1 + [H],95.5

**O=CC=CC(O)C1CC1**

bond,radicals formed,bond dissociation enthalpy (kcal/mol)
C-C,O=CC=C[CH]O + [CH]1CC1,69.0
C-H,O=CC=C[C](O)C1CC1 + [H],75.1
C-O,O=CC=C[CH]C1CC1 + [OH],76.3
C-H,O=[C]C=CC(O)C1CC1 + [H],90.3
C-C,[CH]=CC=O + O[CH]C1CC1,98.3
C-C,[CH]=O + [CH]=CC(O)C1CC1,98.4
O-H,[O]C(C=CC=O)C1CC1 + [H],108.0
C-H,O=CC=CC(O)[C]1CC1 + [H],108.1
C-H,O=CC=CC(O)C1[CH]C1 + [H],109.0
C-H,O=CC=[C]C(O)C1CC1 + [H],109.5
C-H,O=C[C]=CC(O)C1CC1 + [H],110.4

**O=[N+]([O-])c1cnsc1**

bond,radicals formed,bond dissociation enthalpy (kcal/mol)
C-N,O=[N+][O-] + [c]1cnsc1,73.0
C-H,O=[N+]([O-])c1[c]nsc1 + [H],113.5
C-H,O=[N+]([O-])c1[c]snc1 + [H],119.4

**OB(O)c1nc[nH]n1**

bond,radicals formed,bond dissociation enthalpy (kcal/mol)
N-H,OB(O)C1=N[N]C=N1 + [H],102.8
O-H,[O]B(O)c1nc[nH]n1 + [H],113.2
C-H,OB(O)c1n[c][nH]n1 + [H],117.7
C-B,O[B]O + [c]1nc[nH]n1,119.7
B-O,[OH] + O[B]c1nc[nH]n1,146.7

**CCc1cccnc1O**

bond,radicals formed,bond dissociation enthalpy (kcal/mol)
C-C,[CH3] + [CH2]c1cccnc1O,77.4
C-H,C[CH]c1cccnc1O + [H],87.2
O-H,CCc1cccnc1[O] + [H],95.0
C-H,[CH2]Cc1cccnc1O + [H],102.1
C-C,[CH2]C + Oc1[c]cccn1,104.9
C-H,CCc1cc[c]nc1O + [H],108.8
C-H,CCc1[c]ccnc1O + [H],112.4
C-H,CCc1c[c]cnc1O + [H],114.4
C-O,CCc1[c]nccc1 + [OH],115.0

**C#CCC(C)C#N**

bond,radicals formed,bond dissociation enthalpy (kcal/mol)
C-C,C#C[CH2] + C[CH]C#N,69.9
C-C,C#CC[CH]C#N + [CH3],83.8
C-H,C#C[CH]C(C)C#N + [H],90.7
C-H,C#CC[C](C)C#N + [H],91.3
C-H,C#CCC([CH2])C#N + [H],103.3
C-C,C#CC[CH]C + [C]#N,119.5
C-C,[C]#C + [CH2]C(C)C#N,125.9
C-H,[C]#CCC(C)C#N + [H],133.6